Relaxed molecules, calculated positions (bohr). Atoms in the order of the SMILES, hydrogens last

{"atoms": ["C", "C", "O", "C", "C", "C", "C", "C", "C", "H", "H", "H", "H", "H", "H", "H", "H", "H", "H", "H", "H"],
 "positions": [[2.963, 5.59, 4.624], [3.638, 3.179, 4.327], [2.447, 1.37, 2.972], [0.176, 2.136, 1.748], [-0.916, -0.104, 0.446], [-1.374, -0.165, -2.03], [-2.447, -2.33, -3.438], [-2.38, -4.96, -2.388], [-0.685, -4.272, -4.561], [1.305, 6.409, 3.769], [4.141, 6.783, 5.78], [5.316, 2.415, 5.206], [-1.127, 2.876, 3.175], [0.586, 3.647, 0.398], [-1.358, -1.716, 1.626], [-0.915, 1.493, -3.152], [-4.065, -1.873, -4.6], [-1.5, -5.244, -0.572], [-3.98, -6.168, -2.764], [-1.127, -5.013, -6.409], [1.302, -4.053, -4.156]]}

Bonds of each atom but hydrogen, with their lengths:
C1: C2 2.521, H10 2.037, H11 2.036
C2: C1 2.521, O3 2.555, H12 2.043
O3: C2 2.555, C4 2.691
C4: O3 2.691, C5 2.812, H13 2.069, H14 2.067
C5: C4 2.812, C6 2.519, H15 2.046
C6: C5 2.519, C7 2.797, H16 2.054
C7: C6 2.797, C8 2.833, C9 2.853, H17 2.044
C8: C7 2.833, C9 2.840, H18 2.038, H19 2.040
C9: C7 2.853, C8 2.840, H20 2.039, H21 2.040

Double bonds: C1=C2, C5=C6

SMILES: C=COC/C=C/C1CC1


{"atoms": ["C", "S", "C", "C", "C", "Si", "H", "H", "H", "H", "H", "H", "H", "H", "H", "H"],
 "positions": [[-0.043, -2.495, -3.426], [2.465, -0.247, -3.89], [2.498, 1.204, -0.786], [0.142, 2.673, -0.299], [-1.578, 2.129, 1.48], [-1.38, -0.502, 3.809], [-0.344, -3.43, -5.232], [-1.778, -1.549, -2.857], [0.483, -3.895, -2.018], [4.142, 2.446, -0.81], [2.823, -0.25, 0.64], [-0.165, 4.253, -1.572], [-3.222, 3.354, 1.576], [-3.546, -0.312, 5.552], [0.982, -0.391, 5.292], [-1.472, -2.99, 2.543]]}

Bonds of each atom but hydrogen, with their lengths:
C1: S2 3.400, H7 2.056, H8 2.056, H9 2.054
S2: C1 3.400, C3 3.427
C3: S2 3.427, C4 2.819, H10 2.061, H11 2.062
C4: C3 2.819, C5 2.534, H12 2.052
C5: C4 2.534, Si6 3.519, H13 2.052
Si6: C5 3.519, H14 2.787, H15 2.791, H16 2.793

Double bond: C4=C5

SMILES: CSC/C=C\[SiH3]


{"atoms": ["N", "C", "C", "O", "C", "O", "C", "C", "O", "H", "H", "H", "H", "H", "H", "H", "H", "H", "H", "H"],
 "positions": [[2.982, 4.874, 1.21], [2.652, 2.577, -0.305], [0.339, 1.188, 0.676], [0.541, 0.853, 3.318], [0.07, -1.419, -0.512], [-0.096, -1.235, -3.169], [-2.211, -2.768, 0.545], [-3.424, -4.806, -0.854], [-4.488, -2.303, -0.857], [1.801, 6.252, 0.609], [4.756, 5.553, 1.044], [4.303, 1.378, -0.001], [2.463, 2.913, -2.329], [-1.363, 2.29, 0.219], [1.368, 2.369, 3.913], [1.767, -2.505, -0.063], [-1.861, -0.951, -3.528], [-2.432, -2.676, 2.576], [-2.629, -5.388, -2.645], [-4.537, -6.194, 0.151]]}

Bonds of each atom but hydrogen, with their lengths:
N1: C2 2.771, H10 1.912, H11 1.907
C2: N1 2.771, C3 2.871, H12 2.063, H13 2.060
C3: C2 2.871, O4 2.671, C5 2.878, H14 2.078
O4: C3 2.671, H15 1.827
C5: C3 2.878, O6 2.669, C7 2.853, H16 2.064
O6: C5 2.669, H17 1.823
C7: C5 2.853, C8 2.754, O9 2.714, H18 2.045
C8: C7 2.754, O9 2.720, H19 2.044, H20 2.043
O9: C7 2.714, C8 2.720

SMILES: NC[C@H](O)[C@H](O)[C@@H]1CO1


{"atoms": ["C", "N", "C", "O", "C", "C", "C", "N", "H", "H", "H", "H", "H", "H", "H", "H", "H", "H", "H", "H", "H", "H"],
 "positions": [[-2.251, 2.534, -3.257], [-0.503, 1.197, -1.522], [1.172, 3.077, -0.283], [0.913, -0.458, -2.93], [-2.07, -0.2, 0.387], [-0.676, -1.385, 2.603], [1.206, -3.49, 2.033], [3.626, -2.491, 1.175], [-1.091, 3.396, -4.709], [-3.353, 3.947, -2.241], [-3.465, 1.115, -4.102], [2.56, 2.045, 0.816], [0.064, 4.342, 0.907], [2.103, 4.113, -1.786], [-3.017, -1.646, -0.727], [-3.472, 1.132, 1.109], [-2.181, -2.172, 3.78], [0.257, 0.057, 3.743], [1.526, -4.522, 3.789], [0.342, -4.81, 0.687], [3.375, -1.897, -0.643], [4.936, -3.882, 1.173]]}

Bonds of each atom but hydrogen, with their lengths:
C1: N2 2.802, H9 2.049, H10 2.060, H11 2.050
N2: C1 2.802, C3 2.806, O4 2.594, C5 2.837
C3: N2 2.806, H12 2.049, H13 2.060, H14 2.049
O4: N2 2.594
C5: N2 2.837, C6 2.874, H15 2.056, H16 2.064
C6: C5 2.874, C7 2.881, H17 2.066, H18 2.061
C7: C6 2.881, N8 2.755, H19 2.062, H20 2.074
N8: C7 2.755, H21 1.929, H22 1.911

SMILES: C[N+](C)([O-])CCCN